# Computed deprotonation enthalpies (isolated molecules, 298.15 K, from a machine-learned potential, ±2 kJ/mol)

## CC(C)COC(=O)C(O)C(=O)O

ion formed,atom,deprotonation enthalpy (kJ/mol)
CC(C)COC(=O)C(O)C(=O)[O-],O,1369
CC(C)COC(=O)[C-](O)C(=O)O,C,1438

## COc1ccc(C(=O)C=CC(O)P(C)C)cc1

ion formed,atom,deprotonation enthalpy (kJ/mol)
COc1ccc(C(=O)C=CC([O-])P(C)C)cc1,O,1473

## O=C(O)CNCC(F)(F)F

ion formed,atom,deprotonation enthalpy (kJ/mol)
O=C([O-])CNCC(F)(F)F,O,1397
O=C(O)[CH-]NCC(F)(F)F,C,1501